Conformers (computed, gas phase, atoms numbered as in the SMILES, hydrogens last, machine-learned potential, ±0.4 kJ/mol)

CC[P@@](C)[C@@]1(CC)O[C@@H](/N=N/c2ncn[nH]2)[C@@H](C(=O)OCO)S1

conformer: shape | relative energy (kJ/mol)
1: C1-C2-P3-C4 172°; C2-P3-C5-C6 -159°; P3-C5-C6-C7 -54°; O8-C9-N10-N11 -107°; N10-N11-C12-N13 23°; hydrogen bond O22-H···N13 1.95 Å | 0.0
2: C1-C2-P3-C4 156°; C2-P3-C5-C6 -169°; P3-C5-C6-C7 -58°; O8-C9-N10-N11 -120°; N10-N11-C12-N13 25°; hydrogen bond O22-H···N13 1.93 Å | 1.1
3: C1-C2-P3-C4 -180°; C2-P3-C5-C6 -32°; P3-C5-C6-C7 -65°; O8-C9-N10-N11 -136°; N10-N11-C12-N13 -170°; hydrogen bond N16-H···O22 2.11 Å; hydrogen bond O22-H···O19 2.19 Å | 6.3
4: C1-C2-P3-C4 74°; C2-P3-C5-C6 77°; P3-C5-C6-C7 63°; O8-C9-N10-N11 10°; N10-N11-C12-N13 -166° | 10.8
5: C1-C2-P3-C4 165°; C2-P3-C5-C6 74°; P3-C5-C6-C7 56°; O8-C9-N10-N11 -77°; N10-N11-C12-N13 30°; hydrogen bond O22-H···N13 2.02 Å | 12.4

CC[P@@](C)[C@@]1(CC)O[C@H](/N=N/c2ncn[nH]2)[C@@H](C(=O)OCO)S1

1: C1-C2-P3-C4 173°; C2-P3-C5-C6 -158°; P3-C5-C6-C7 -53°; O8-C9-N10-N11 158°; N10-N11-C12-N13 -178°; hydrogen bond O22-H···O19 2.22 Å | 0.0
2: C1-C2-P3-C4 78°; C2-P3-C5-C6 93°; P3-C5-C6-C7 -59°; O8-C9-N10-N11 -172°; N10-N11-C12-N13 8°; hydrogen bond N16-H···O22 2.06 Å; hydrogen bond O22-H···O19 2.24 Å | 0.5
3: C1-C2-P3-C4 78°; C2-P3-C5-C6 -162°; P3-C5-C6-C7 -52°; O8-C9-N10-N11 168°; N10-N11-C12-N13 5°; hydrogen bond O22-H···O19 2.14 Å | 4.0
4: C1-C2-P3-C4 -54°; C2-P3-C5-C6 57°; P3-C5-C6-C7 58°; O8-C9-N10-N11 9°; N10-N11-C12-N13 179°; hydrogen bond O22-H···O19 2.23 Å | 8.9

CC[P@@](C)[C@@]1(CC)O[C@H](/N=N\c2ncn[nH]2)[C@@H](C(=O)OCO)S1

1: C1-C2-P3-C4 160°; C2-P3-C5-C6 -168°; P3-C5-C6-C7 -56°; O8-C9-N10-N11 57°; N10-N11-C12-N13 33°; hydrogen bond O22-H···O19 2.27 Å | 0.0
2: C1-C2-P3-C4 75°; C2-P3-C5-C6 -165°; P3-C5-C6-C7 -53°; O8-C9-N10-N11 52°; N10-N11-C12-N13 42°; hydrogen bond O22-H···O19 2.24 Å | 3.9
3: C1-C2-P3-C4 73°; C2-P3-C5-C6 -171°; P3-C5-C6-C7 -176°; O8-C9-N10-N11 75°; N10-N11-C12-N13 6°; hydrogen bond O22-H···O19 2.23 Å | 6.0
4: C1-C2-P3-C4 164°; C2-P3-C5-C6 71°; P3-C5-C6-C7 55°; O8-C9-N10-N11 61°; N10-N11-C12-N13 27°; hydrogen bond O22-H···O19 2.21 Å | 7.8

O=C(C[C@@H](O)c1nnn(/C=N/c2ccccn2)n1)N1CCNC1

1: O1-C2-C3-C4 49°; C2-C3-C4-O5 -62°; C3-C4-O5-H27 41°; C3-C4-C6-N7 163°; N8-N9-C10-N11 179°; hydrogen bond O5-H···O1 1.86 Å; hydrogen bond N22-H···N11 2.23 Å | 0.0
2: O1-C2-C3-C4 45°; C2-C3-C4-O5 -66°; C3-C4-O5-H27 47°; C3-C4-C6-N7 21°; N8-N9-C10-N11 -179°; hydrogen bond O5-H···O1 1.92 Å | 17.0
3: O1-C2-C3-C4 46°; C2-C3-C4-O5 -61°; C3-C4-O5-H27 43°; C3-C4-C6-N7 176°; N8-N9-C10-N11 0°; hydrogen bond O5-H···O1 1.87 Å | 25.1
4: O1-C2-C3-C4 18°; C2-C3-C4-O5 -63°; C3-C4-O5-H27 58°; C3-C4-C6-N7 22°; N8-N9-C10-N11 177°; hydrogen bond O5-H···O1 1.97 Å | 28.1
5: O1-C2-C3-C4 -7°; C2-C3-C4-O5 61°; C3-C4-O5-H27 -62°; C3-C4-C6-N7 14°; N8-N9-C10-N11 -179°; hydrogen bond O5-H···O1 1.99 Å | 31.0

O=C(C[C@@H](O)c1nnn(/C=N\c2ccccn2)n1)N1CCNC1

1: O1-C2-C3-C4 25°; C2-C3-C4-O5 -62°; C3-C4-O5-H27 54°; C3-C4-C6-N7 -173°; N8-N9-C10-N11 -169°; hydrogen bond O5-H···O1 1.92 Å | 0.0
2: O1-C2-C3-C4 67°; C2-C3-C4-O5 -57°; C3-C4-O5-H27 32°; C3-C4-C6-N7 97°; N8-N9-C10-N11 174°; hydrogen bond O5-H···O1 1.92 Å | 2.3
3: O1-C2-C3-C4 43°; C2-C3-C4-O5 -64°; C3-C4-O5-H27 46°; C3-C4-C6-N7 17°; N8-N9-C10-N11 170°; hydrogen bond O5-H···O1 1.90 Å | 3.7
4: O1-C2-C3-C4 25°; C2-C3-C4-O5 -64°; C3-C4-O5-H27 56°; C3-C4-C6-N7 30°; N8-N9-C10-N11 174°; hydrogen bond O5-H···O1 1.95 Å | 12.0
5: O1-C2-C3-C4 -8°; C2-C3-C4-O5 61°; C3-C4-O5-H27 -61°; C3-C4-C6-N7 113°; N8-N9-C10-N11 165°; hydrogen bond O5-H···O1 1.97 Å | 12.5

c1ccc([C@@H]2O[C@H]2C2CC2)cc1

1: C3-C4-C5-O6 20°; O6-C7-C8-C9 -47° | 0.0
2: C3-C4-C5-O6 -163°; O6-C7-C8-C9 -169° | 3.0
3: C3-C4-C5-O6 -167°; O6-C7-C8-C9 126° | 6.2